# Bond strengths (computed, gas phase, 298.15 K, from a machine-learned potential, ±2 kJ/mol)

## O=Cc1c[nH]c(Br)n1

bond,radicals formed,bond dissociation enthalpy (kJ/mol)
C-C,[CH]=O + Brc1n[c]c[nH]1,439.9
C-Br,O=Cc1c[nH][c]n1 + [Br],350.2
C-H,O=[C]c1c[nH]c(Br)n1 + [H],386.5
C-H,O=Cc1[c][nH]c(Br)n1 + [H],509.8
N-H,O=CC1=C[N]C(Br)=N1 + [H],397.7

## COC(=O)c1cc2cccc(N)c2[nH]1

bond,radicals formed,bond dissociation enthalpy (kJ/mol)
C-O,[CH3] + Nc1cccc2cc(C([O])=O)[nH]c12,374.9
C-O,C[O] + Nc1cccc2cc([C]=O)[nH]c12,423.0
C-C,CO[C]=O + Nc1cccc2c[c][nH]c12,488.0
C-N,COC(=O)c1cc2ccc[c]c2[nH]1 + [NH2],435.8
C-H,[CH2]OC(=O)c1cc2cccc(N)c2[nH]1 + [H],414.9
C-H,COC(=O)c1[c]c2cccc(N)c2[nH]1 + [H],504.4
C-H,COC(=O)c1cc2[c]ccc(N)c2[nH]1 + [H],477.5
C-H,COC(=O)c1cc2c[c]cc(N)c2[nH]1 + [H],472.4
C-H,COC(=O)c1cc2cc[c]c(N)c2[nH]1 + [H],475.1
N-H,COC(=O)c1cc2cccc([NH])c2[nH]1 + [H],355.8
N-H,COC(=O)C1=Cc2cccc(N)c2[N]1 + [H],372.9

## N#CC[SiH2][N+](=O)[O-]

bond,radicals formed,bond dissociation enthalpy (kJ/mol)
C-C,[C]#N + [CH2][SiH2][N+](=O)[O-],490.9
C-Si,[CH2]C#N + O=[N+]([O-])[SiH2],346.6
C-H,N#C[CH][SiH2][N+](=O)[O-] + [H],392.8
Si-H,N#CC[SiH][N+](=O)[O-] + [H],392.5
N-Si,N#CC[SiH2] + O=[N+][O-],277.1

## O=C(OC1CC1)C1CCCc2nncnc2C1

bond,radicals formed,bond dissociation enthalpy (kJ/mol)
C-O,O=[C]C1CCCc2nncnc2C1 + [O]C1CC1,362.5
C-O,[O]C(=O)C1CCCc2nncnc2C1 + [CH]1CC1,406.7
C-C,O=[C]OC1CC1 + [CH]1CCCc2nncnc2C1,379.9
C-H,O=C(O[C]1CC1)C1CCCc2nncnc2C1 + [H],448.6
C-H,O=C(OC1[CH]C1)C1CCCc2nncnc2C1 + [H],456.3
C-H,O=C(OC1CC1)[C]1CCCc2nncnc2C1 + [H],379.3
C-H,O=C(OC1CC1)C1[CH]CCc2nncnc2C1 + [H],414.8
C-H,O=C(OC1CC1)C1C[CH]Cc2nncnc2C1 + [H],412.0
C-H,O=C(OC1CC1)C1CC[CH]c2nncnc2C1 + [H],384.2
C-H,O=C(OC1CC1)C1CCCc2nn[c]nc2C1 + [H],460.8
C-H,O=C(OC1CC1)C1[CH]c2ncnnc2CCC1 + [H],387.7

## OC(CC1CC1)CC1CC1

bond,radicals formed,bond dissociation enthalpy (kJ/mol)
C-O,[OH] + [CH](CC1CC1)CC1CC1,405.3
C-C,O[CH]CC1CC1 + [CH2]C1CC1,350.7
C-C,[CH2]C(O)CC1CC1 + [CH]1CC1,416.7
O-H,[O]C(CC1CC1)CC1CC1 + [H],444.5
C-H,O[C](CC1CC1)CC1CC1 + [H],393.3
C-H,OC([CH]C1CC1)CC1CC1 + [H],409.1
C-H,OC(C[C]1CC1)CC1CC1 + [H],443.8
C-H,OC(CC1[CH]C1)CC1CC1 + [H],455.2

## CC(=O)ON=CC#N

bond,radicals formed,bond dissociation enthalpy (kJ/mol)
C-C,[CH3] + N#CC=NO[C]=O,395.7
C-O,C[C]=O + N#CC=N[O],300.5
N-O,CC([O])=O + [N]=CC#N,220.2
C-C,[CH]=NOC(C)=O + [C]#N,503.5
C-H,[CH2]C(=O)ON=CC#N + [H],412.2
C-H,CC(=O)ON=[C]C#N + [H],434.3